**Computed bond dissociation enthalpy by substituent (isolated molecules, 298.15 K, machine-learned potential, ±0.5 kcal/mol)**

substituent: molecule; product; bond dissociation enthalpy (kcal/mol)
hydroxy: OCN1CCOC(O)C1; OCN1C[CH]OC(O)C1 + [H]; 96.8
amino: NC1CN(CO)CCO1; NC1CN(CO)C[CH]O1 + [H]; 96.9
ethyl: CCC1CN(CO)CCO1; CCC1CN(CO)C[CH]O1 + [H]; 97.1
trifluoromethyl: OCN1CCOC(C(F)(F)F)C1; OCN1C[CH]OC(C(F)(F)F)C1 + [H]; 97.9
methyl: CC1CN(CO)CCO1; CC1CN(CO)C[CH]O1 + [H]; 98.1